## Conformers (computed, isolated molecules, atoms numbered as in the SMILES, hydrogens last, ±0.4 kJ/mol)

### c1ncc(CC2CCCC2)cn1

| conformer | shape | ΔE (kJ/mol) |
| --- | --- | --- |
| 1 | C3-C4-C5-C6 99°; C4-C5-C6-C7 178° | 0.0 |
| 2 | C3-C4-C5-C6 -91°; C4-C5-C6-C7 -60° | 2.1 |
| 3 | C3-C4-C5-C6 89°; C4-C5-C6-C7 58° | 4.1 |

### c1ncc(CC2CCCCC2)nn1

| conformer | shape | ΔE (kJ/mol) |
| --- | --- | --- |
| 1 | C3-C4-C5-C6 106°; C4-C5-C6-C7 172°; C5 on C6 equatorial | 0.0 |
| 2 | C3-C4-C5-C6 90°; C4-C5-C6-C7 -62°; C5 on C6 equatorial | 3.2 |
| 3 | C3-C4-C5-C6 74°; C4-C5-C6-C7 -170° | 26.2 |
| 4 | C3-C4-C5-C6 104°; C4-C5-C6-C7 -58° | 26.3 |
| 5 | C3-C4-C5-C6 90°; C4-C5-C6-C7 -70° | 28.2 |

### c1ncc(C[C@@H]2CS[C@@H]3[C@@H](CO[C@H]4CCC[C@H]34)C2)c2c1CCCS2

| conformer | shape | ΔE (kJ/mol) |
| --- | --- | --- |
| 1 | C3-C4-C5-C6 -101°; C4-C5-C6-C7 -175°; C5 on C6 equatorial; C17 on C9 equatorial; C11 on C10 axial; S8 on C9 axial; C18 on C10 equatorial; C14 on C13 equatorial; C16 on C17 equatorial | 0.0 |
| 2 | C3-C4-C5-C6 101°; C4-C5-C6-C7 -70°; C5 on C6 equatorial; C17 on C9 equatorial; C11 on C10 axial; S8 on C9 axial; C18 on C10 equatorial; C14 on C13 equatorial; C16 on C17 equatorial | 0.1 |
| 3 | C3-C4-C5-C6 75°; C4-C5-C6-C7 -173°; C5 on C6 equatorial; C17 on C9 equatorial; C11 on C10 axial; S8 on C9 axial; C18 on C10 equatorial; C14 on C13 equatorial; C16 on C17 equatorial | 4.9 |
| 4 | C3-C4-C5-C6 -12°; C4-C5-C6-C7 -69°; C5 on C6 equatorial; C17 on C9 equatorial; C11 on C10 axial; S8 on C9 axial; C18 on C10 equatorial; C14 on C13 equatorial; C16 on C17 equatorial | 8.9 |